Reaction enthalpies from bond strengths (computed, isolated molecules, 298.15 K, bond dissociation enthalpies in kcal/mol, machine-learned potential, ±0.5 kcal/mol)

C=CC1CCCC(C(N)=O)O1 + hydrogen chloride (Cl) -> NC(=O)C1CCCC(Cl)O1 + ethylene (C=C): ΔH 6.2 kcal/mol
  broken: C-C in C=CC1CCCC(C(N)=O)O1 98.6, Cl-H in hydrogen chloride (Cl) 103.0
  formed: C-Cl in NC(=O)C1CCCC(Cl)O1 84.9, C-H in ethylene (C=C) 110.5

COC(C)(O)F + methane (C) -> ethane (CC) + CC(O)(O)F: ΔH -8.5 kcal/mol
  broken: C-O in COC(C)(O)F 89.3, C-H in methane (C) 104.7
  formed: C-C in ethane (CC) 90.0, O-H in CC(O)(O)F 112.5